Computed forces (±0.009 eV/Å), one bond to hydrogen stretched or pressed. Atoms in the order of the SMILES, hydrogens last

molecule       bond    relaxed length (Å)  length (Å)  force on H, away from its neighbour (eV/Å)  energy above the relaxed shape (eV)
C=CCN/C=C/C=O  C1–H10  1.08                1.18        -2.76                                       0.16